# Computed acidities (gas phase, 298.15 K, machine-learned potential, ±0.5 kcal/mol)

## O=C(C=C(O)O)C[N+](=O)[O-]

| ion formed | atom | deprotonation enthalpy (kcal/mol) |
| --- | --- | --- |
| O=C(C=C([O-])O)C[N+](=O)[O-] | O | 314.5 |

## O=C1OC(S)CC1C(F)(F)F

| ion formed | atom | deprotonation enthalpy (kcal/mol) |
| --- | --- | --- |
| O=C1OC([S-])CC1C(F)(F)F | S | 329.4 |
| O=C1OC(S)C[C-]1C(F)(F)F | C | 344.2 |

## COC(=O)CNS(=O)(=O)c1cccc(OC)c1

| ion formed | atom | deprotonation enthalpy (kcal/mol) |
| --- | --- | --- |
| COC(=O)C[N-]S(=O)(=O)c1cccc(OC)c1 | N | 339.3 |
| COC(=O)[CH-]NS(=O)(=O)c1cccc(OC)c1 | C | 349.7 |

## CS(=O)(=O)c1cccc(C(N)=O)n1

| ion formed | atom | deprotonation enthalpy (kcal/mol) |
| --- | --- | --- |
| CS(=O)(=O)c1cccc(C([NH-])=O)n1 | N | 350.2 |
| [CH2-]S(=O)(=O)c1cccc(C(N)=O)n1 | C | 356.3 |

## CC(=O)NCNC(=O)c1cccc(NC(C)=O)c1

| ion formed | atom | deprotonation enthalpy (kcal/mol) |
| --- | --- | --- |
| CC(=O)[N-]c1cccc(C(=O)NCNC(C)=O)c1 | N | 332.2 |
| CC(=O)NC[N-]C(=O)c1cccc(NC(C)=O)c1 | N | 342.0 |
| CC(=O)[N-]CNC(=O)c1cccc(NC(C)=O)c1 | N | 346.6 |
| [CH2-]C(=O)NCNC(=O)c1cccc(NC(C)=O)c1 | C | 359.1 |
| [CH2-]C(=O)Nc1cccc(C(=O)NCNC(C)=O)c1 | C | 363.0 |

## NCC(O)Cc1ccccc1

| ion formed | atom | deprotonation enthalpy (kcal/mol) |
| --- | --- | --- |
| NCC([O-])Cc1ccccc1 | O | 365.2 |
| [NH-]CC(O)Cc1ccccc1 | N | 380.8 |

## CC(C)(C)c1ccc(CN)cn1

| ion formed | atom | deprotonation enthalpy (kcal/mol) |
| --- | --- | --- |
| CC(C)(C)c1ccc(C[NH-])cn1 | N | 387.3 |

## Cc1cc2cccc(C#N)c2[nH]1

| ion formed | atom | deprotonation enthalpy (kcal/mol) |
| --- | --- | --- |
| Cc1cc2cccc(C#N)c2[n-]1 | N | 339.9 |

## N#CC(Cl)Cl

| ion formed | atom | deprotonation enthalpy (kcal/mol) |
| --- | --- | --- |
| N#C[C-](Cl)Cl | C | 348.0 |